## Conformers (calculated, gas phase, atoms numbered as in the SMILES, hydrogens last, from a machine-learned potential, ±0.4 kJ/mol)

### CN(/C=C/Oc1ccccc1)C[C@H]1CO1

conformer: shape, relative energy (kJ/mol)
- 1: C1-N2-C3-C4 8°; C3-C4-O5-C6 133°; C4-O5-C6-C7 -14°; C1-N2-C12-C13 65°; N2-C12-C13-C14 -151°, 0.0
- 2: C1-N2-C3-C4 -6°; C3-C4-O5-C6 -133°; C4-O5-C6-C7 -167°; C1-N2-C12-C13 -73°; N2-C12-C13-C14 -19°, 2.8
- 3: C1-N2-C3-C4 -8°; C3-C4-O5-C6 -135°; C4-O5-C6-C7 15°; C1-N2-C12-C13 -67°; N2-C12-C13-C14 97°, 3.9
- 4: C1-N2-C3-C4 148°; C3-C4-O5-C6 140°; C4-O5-C6-C7 -12°; C1-N2-C12-C13 -71°; N2-C12-C13-C14 -165°, 4.9
- 5: C1-N2-C3-C4 7°; C3-C4-O5-C6 128°; C4-O5-C6-C7 165°; C1-N2-C12-C13 69°; N2-C12-C13-C14 95°, 5.0

### C[C@H](N=[N+]=[N-])N(C)C

- 1: C1-C2-N3-N4 71°; C1-C2-N6-C7 -173°, 0.0
- 2: C1-C2-N3-N4 -37°; C1-C2-N6-C7 66°, 0.4
- 3: C1-C2-N3-N4 -179°; C1-C2-N6-C7 -77°, 3.7
- 4: C1-C2-N3-N4 -69°; C1-C2-N6-C7 -51°, 5.2
- 5: C1-C2-N3-N4 74°; C1-C2-N6-C7 -55°, 11.5

### N#Cc1ccc(CO/C=C/C2CCC2)cc1

- 1: C5-C6-C7-O8 -24°; C6-C7-O8-C9 -75°; C7-O8-C9-C10 4°; C9-C10-C11-C12 -127°, 0.0
- 2: C5-C6-C7-O8 160°; C6-C7-O8-C9 -75°; C7-O8-C9-C10 4°; C9-C10-C11-C12 -126°, 0.1
- 3: C5-C6-C7-O8 -25°; C6-C7-O8-C9 -73°; C7-O8-C9-C10 2°; C9-C10-C11-C12 -117°, 3.3
- 4: C5-C6-C7-O8 -25°; C6-C7-O8-C9 -73°; C7-O8-C9-C10 3°; C9-C10-C11-C12 -128°, 4.9

### N#Cc1ccc(CO/C=C\C2CCC2)cc1

- 1: C5-C6-C7-O8 160°; C6-C7-O8-C9 -73°; C7-O8-C9-C10 157°; C9-C10-C11-C12 127°, 0.0
- 2: C5-C6-C7-O8 -18°; C6-C7-O8-C9 -74°; C7-O8-C9-C10 153°; C9-C10-C11-C12 -128°, 0.0
- 3: C5-C6-C7-O8 -156°; C6-C7-O8-C9 70°; C7-O8-C9-C10 -162°; C9-C10-C11-C12 126°, 0.2
- 4: C5-C6-C7-O8 -164°; C6-C7-O8-C9 72°; C7-O8-C9-C10 -170°; C9-C10-C11-C12 -129°, 0.5
- 5: C5-C6-C7-O8 20°; C6-C7-O8-C9 72°; C7-O8-C9-C10 -160°; C9-C10-C11-C12 134°, 5.1

### CC(=O)OCC#CCN(C)C

- 1: C1-C2-O4-C5 -176°; C2-O4-C5-C6 75°; C7-C8-N9-C10 61°, 0.0
- 2: C1-C2-O4-C5 177°; C2-O4-C5-C6 -76°; C7-C8-N9-C10 -61°, 0.1
- 3: C1-C2-O4-C5 176°; C2-O4-C5-C6 -81°; C7-C8-N9-C10 62°, 3.0
- 4: C1-C2-O4-C5 179°; C2-O4-C5-C6 -179°; C7-C8-N9-C10 -63°, 3.3
- 5: C1-C2-O4-C5 -178°; C2-O4-C5-C6 81°; C7-C8-N9-C10 -62°, 3.7

### O=C(O)[C@]1(/C=N/c2cccnn2)CC[C@H]1CO

- 1: O1-C2-O3-H18 1°; O1-C2-C4-C5 152°; C2-C4-C5-N6 -141°; C5-N6-C7-C8 -134°; C14-C15-C16-O17 174°; hydrogen bond O17-H···N12 2.05 Å, 0.0
- 2: O1-C2-O3-H18 0°; O1-C2-C4-C5 -134°; C2-C4-C5-N6 57°; C5-N6-C7-C8 135°; C14-C15-C16-O17 51°; hydrogen bond O17-H···N12 2.14 Å, 7.7
- 3: O1-C2-O3-H18 2°; O1-C2-C4-C5 -176°; C2-C4-C5-N6 -138°; C5-N6-C7-C8 -141°; C14-C15-C16-O17 169°, 11.1
- 4: O1-C2-O3-H18 177°; O1-C2-C4-C5 -173°; C2-C4-C5-N6 -7°; C5-N6-C7-C8 -151°; C14-C15-C16-O17 163°; hydrogen bond O3-H···N6 1.72 Å, 12.5
- 5: O1-C2-O3-H18 0°; O1-C2-C4-C5 -58°; C2-C4-C5-N6 -138°; C5-N6-C7-C8 -144°; C14-C15-C16-O17 -179°; hydrogen bond O17-H···O1 2.15 Å, 13.0